Conformers of c1[nH]cc2c1CC[C@H]1CCCC[C@@H]21, calculated (isolated molecules, atoms numbered as in the SMILES, hydrogens last, ±0.1 kcal/mol)

conformer,shape,relative energy (kcal/mol)
1,C7 on C8 equatorial; C4 on C13 axial,0.00
2,C7 on C8 axial; C4 on C13 equatorial,0.52
3,differs in other angles,4.92
4,differs in other angles,5.47